Calculated bonds broken and formed (gas phase, 298.15 K, bond dissociation enthalpies in kJ/mol, ±2 kJ/mol):

CC(=O)CC(O)CN + ammonia, N -> NCC(N)O + acetone, CC(C)=O; broken C-C in CC(=O)CC(O)CN 338.8, N-H in ammonia, N 448.6; formed C-N in NCC(N)O 367.4, C-H in acetone, CC(C)=O 403.2; ΔH 787.4 - 770.6 = 16.8 kJ/mol